**Computed geometry (gas phase, Å, at the energy minimum)**

**C=C[C@@]12CCN[C@@]1(/N=C(/F)NC(=O)c1nnsn1)CC[C@H](Br)C2, C13H16BrFN6OS**

Rotational constants (GHz): 0.379, 0.093, 0.084

39
C=C[C@@]12CCN[C@@]1(/N=C(/F)NC(=O)c1nnsn1)CC[C@H](Br)C2
C -0.415 1.980 -3.110
C -0.214 0.738 -2.666
C 0.813 0.286 -1.650
C 1.585 1.474 -1.078
C 0.601 2.065 -0.032
N -0.471 1.053 0.188
C 0.100 -0.188 -0.350
N 1.139 -0.700 0.544
C 0.976 -0.725 1.787
F 1.920 -1.266 2.538
N -0.069 -0.203 2.524
C -0.376 -0.462 3.842
O 0.169 -1.244 4.574
C -1.547 0.361 4.305
N -1.959 0.295 5.608
N -2.977 1.060 5.814
S -3.384 1.823 4.395
N -2.222 1.156 3.497
C -0.876 -1.319 -0.629
C -0.110 -2.493 -1.262
C 0.713 -2.069 -2.476
Br 1.792 -3.589 -3.068
C 1.631 -0.874 -2.227
H -1.169 2.176 -3.859
H 0.157 2.829 -2.763
H -0.842 -0.035 -3.091
H 2.486 1.113 -0.588
H 1.879 2.198 -1.835
H 1.109 2.258 0.911
H 0.147 2.996 -0.363
H -1.269 1.297 -0.386
H -0.639 0.444 1.967
H -1.342 -1.648 0.301
H -1.674 -0.967 -1.286
H 0.564 -2.914 -0.518
H -0.805 -3.278 -1.557
H 0.066 -1.886 -3.330
H 2.400 -1.155 -1.510
H 2.116 -0.584 -3.159

**C=C[C@@]12CCN[C@]1(/N=C(/F)NC(=O)c1nnsn1)CC[C@@H](Br)C2, C13H16BrFN6OS**

Rotational constants (GHz): 0.439, 0.101, 0.098

39
C=C[C@@]12CCN[C@]1(/N=C(/F)NC(=O)c1nnsn1)CC[C@@H](Br)C2
C 0.009 -0.505 2.623
C 0.665 -0.839 1.512
C 0.046 -1.077 0.160
C -1.444 -0.701 0.074
C -1.628 -0.279 -1.372
N -0.423 0.520 -1.593
C 0.715 -0.182 -0.974
N 1.720 0.724 -0.429
C 1.421 1.785 0.167
F 2.389 2.513 0.699
N 0.175 2.361 0.314
C -0.240 3.198 1.321
O 0.425 3.654 2.214
C -1.712 3.496 1.202
N -2.493 2.841 0.289
N -3.729 3.222 0.359
S -3.857 4.367 1.545
N -2.308 4.376 1.982
C 1.472 -1.040 -1.995
C 2.400 -2.006 -1.270
C 1.560 -3.073 -0.576
Br 2.531 -3.791 0.971
C 0.168 -2.572 -0.201
H 0.540 -0.388 3.556
H -1.060 -0.346 2.645
H 1.735 -0.994 1.572
H -1.666 0.151 0.714
H -2.090 -1.528 0.366
H -2.517 0.331 -1.523
H -1.688 -1.150 -2.036
H -0.244 0.706 -2.571
H -0.502 1.959 -0.340
H 2.043 -0.369 -2.636
H 0.760 -1.581 -2.624
H 2.973 -1.436 -0.540
H 3.111 -2.475 -1.947
H 1.455 -3.949 -1.210
H -0.472 -2.761 -1.068
H -0.240 -3.163 0.619